## Conformers (computed, isolated molecules, atoms numbered as in the SMILES, hydrogens last, ±0.4 kJ/mol)

### CO/C(Cc1ccc(C)cc1)=N/CO

conformer,shape,relative energy (kJ/mol)
1,C1-O2-C3-C4 -176°; O2-C3-C4-C5 97°; C3-C4-C5-C6 -70°; C3-N12-C13-O14 -152°; N12-C13-O14-H29 -39°,0.0
2,C1-O2-C3-C4 179°; O2-C3-C4-C5 -109°; C3-C4-C5-C6 -128°; C3-N12-C13-O14 154°; N12-C13-O14-H29 37°,0.1
3,C1-O2-C3-C4 177°; O2-C3-C4-C5 -92°; C3-C4-C5-C6 -122°; C3-N12-C13-O14 77°; N12-C13-O14-H29 56°,0.5
4,C1-O2-C3-C4 178°; O2-C3-C4-C5 -70°; C3-C4-C5-C6 -103°; C3-N12-C13-O14 -67°; N12-C13-O14-H29 -54°,1.0

### CO/C(Cc1ccc(C)cc1)=N\CO

conformer,shape,relative energy (kJ/mol)
1,C1-O2-C3-C4 -8°; O2-C3-C4-C5 -72°; C3-C4-C5-C6 -39°; C3-N12-C13-O14 173°; N12-C13-O14-H29 31°,0.0
2,C1-O2-C3-C4 -9°; O2-C3-C4-C5 -72°; C3-C4-C5-C6 -41°; C3-N12-C13-O14 -172°; N12-C13-O14-H29 -27°,0.2
3,C1-O2-C3-C4 -10°; O2-C3-C4-C5 -70°; C3-C4-C5-C6 144°; C3-N12-C13-O14 -172°; N12-C13-O14-H29 -26°,0.3
4,C1-O2-C3-C4 -8°; O2-C3-C4-C5 -72°; C3-C4-C5-C6 140°; C3-N12-C13-O14 -59°; N12-C13-O14-H29 65°,3.8
5,C1-O2-C3-C4 -1°; O2-C3-C4-C5 179°; C3-C4-C5-C6 -90°; C3-N12-C13-O14 177°; N12-C13-O14-H29 6°,8.6

### CO/C(Cc1ccc(C)cc1)=N/COC(F)(F)F

conformer,shape,relative energy (kJ/mol)
1,C1-O2-C3-C4 178°; O2-C3-C4-C5 -96°; C3-C4-C5-C6 -125°; C3-N12-C13-O14 79°; N12-C13-O14-C15 -172°,0.0
2,C1-O2-C3-C4 180°; O2-C3-C4-C5 -119°; C3-C4-C5-C6 -125°; C3-N12-C13-O14 50°; N12-C13-O14-C15 86°,0.0
3,C1-O2-C3-C4 180°; O2-C3-C4-C5 -121°; C3-C4-C5-C6 -130°; C3-N12-C13-O14 53°; N12-C13-O14-C15 166°,0.4
4,C1-O2-C3-C4 -178°; O2-C3-C4-C5 101°; C3-C4-C5-C6 -54°; C3-N12-C13-O14 -67°; N12-C13-O14-C15 -89°,0.6
5,C1-O2-C3-C4 179°; O2-C3-C4-C5 120°; C3-C4-C5-C6 -55°; C3-N12-C13-O14 -50°; N12-C13-O14-C15 -78°,0.6

### CO/C(Cc1ccc(Cl)cc1)=N/CC(C)(C)C

conformer,shape,relative energy (kJ/mol)
1,C1-O2-C3-C4 177°; O2-C3-C4-C5 -100°; C3-C4-C5-C6 51°; C3-N12-C13-C14 -128°; N12-C13-C14-C15 -59°,0.0
2,C1-O2-C3-C4 178°; O2-C3-C4-C5 -101°; C3-C4-C5-C6 42°; C3-N12-C13-C14 -163°; N12-C13-C14-C15 180°,3.3
3,C1-O2-C3-C4 -178°; O2-C3-C4-C5 96°; C3-C4-C5-C6 -60°; C3-N12-C13-C14 -177°; N12-C13-C14-C15 -60°,3.4
4,C1-O2-C3-C4 178°; O2-C3-C4-C5 -100°; C3-C4-C5-C6 -131°; C3-N12-C13-C14 -180°; N12-C13-C14-C15 60°,3.5

### CO/C(Cc1ccc(Cl)cc1)=N\CC(C)(C)C

conformer,shape,relative energy (kJ/mol)
1,C1-O2-C3-C4 -8°; O2-C3-C4-C5 -75°; C3-C4-C5-C6 -44°; C3-N12-C13-C14 174°; N12-C13-C14-C15 61°,0.0
2,C1-O2-C3-C4 -8°; O2-C3-C4-C5 -73°; C3-C4-C5-C6 -36°; C3-N12-C13-C14 177°; N12-C13-C14-C15 61°,0.1
3,C1-O2-C3-C4 -13°; O2-C3-C4-C5 -71°; C3-C4-C5-C6 -40°; C3-N12-C13-C14 -176°; N12-C13-C14-C15 61°,0.2
4,C1-O2-C3-C4 -6°; O2-C3-C4-C5 -77°; C3-C4-C5-C6 -39°; C3-N12-C13-C14 167°; N12-C13-C14-C15 61°,0.3
5,C1-O2-C3-C4 -13°; O2-C3-C4-C5 -72°; C3-C4-C5-C6 -41°; C3-N12-C13-C14 -111°; N12-C13-C14-C15 -178°,3.9

### CO/C(Cc1ccc(Cl)cc1)=N/CC(C)C

conformer,shape,relative energy (kJ/mol)
1,C1-O2-C3-C4 177°; O2-C3-C4-C5 -100°; C3-C4-C5-C6 -129°; C3-N12-C13-C14 -128°; N12-C13-C14-C15 -174°,0.0
2,C1-O2-C3-C4 177°; O2-C3-C4-C5 -100°; C3-C4-C5-C6 -128°; C3-N12-C13-C14 -129°; N12-C13-C14-C15 63°,2.0
3,C1-O2-C3-C4 -177°; O2-C3-C4-C5 92°; C3-C4-C5-C6 116°; C3-N12-C13-C14 -115°; N12-C13-C14-C15 -171°,4.2
4,C1-O2-C3-C4 -179°; O2-C3-C4-C5 104°; C3-C4-C5-C6 -52°; C3-N12-C13-C14 -169°; N12-C13-C14-C15 -173°,4.4
5,C1-O2-C3-C4 -177°; O2-C3-C4-C5 95°; C3-C4-C5-C6 122°; C3-N12-C13-C14 134°; N12-C13-C14-C15 -174°,4.8